Reaction enthalpies from bond strengths (computed, gas phase, 298.15 K, bond dissociation enthalpies in kJ/mol, from a machine-learned potential, ±2 kJ/mol)

C#CCC(=N)c1ccc(C)cc1 + Cl (hydrogen chloride) -> C#CCC(=N)Cl + Cc1ccccc1 (toluene); broken C-C in C#CCC(=N)c1ccc(C)cc1 443.5, Cl-H in Cl (hydrogen chloride) 431.1; formed C-Cl in C#CCC(=N)Cl 362.7, C-H in Cc1ccccc1 (toluene) 472.4; ΔH 874.6 - 835.1 = 39.5 kJ/mol